**Bond strengths of CC(CC=O)CC(=O)O, computed (isolated molecules, 298.15 K, machine-learned potential, ±2 kJ/mol)**

| bond | radicals formed | bond dissociation enthalpy (kJ/mol) |
| --- | --- | --- |
| C-O | CC(C[C]=O)CC=O + [OH] (hydroxyl radical) | 459.5 |
| O-H | CC(CC=O)CC([O])=O + [H] (hydrogen atom) | 458.0 |
| C-H | [CH2]C(CC=O)CC(=O)O + [H] (hydrogen atom) | 427.8 |
| C-H | C[C](CC=O)CC(=O)O + [H] (hydrogen atom) | 407.1 |
| C-H | CC([CH]C(=O)O)CC=O + [H] (hydrogen atom) | 398.1 |
| C-C | [CH2]C(C)CC=O + O=[C]O | 390.7 |
| C-H | CC([CH]C=O)CC(=O)O + [H] (hydrogen atom) | 382.8 |
| C-H | CC(C[C]=O)CC(=O)O + [H] (hydrogen atom) | 373.5 |
| C-C | [CH3] (methyl radical) + O=CC[CH]CC(=O)O | 372.5 |
| C-C | C[CH]CC=O + [CH2]C(=O)O | 354.9 |
| C-C | [CH2]C(C)CC(=O)O + [CH]=O (formyl radical) | 351.7 |
| C-C | C[CH]CC(=O)O + [CH2]C=O | 341.6 |